Electron affinities of radicals, computed (isolated molecules, 298.15 K, from a machine-learned potential, ±3 kJ/mol):

radical: anion, electron affinity (kJ/mol)
C#C[CH]C(=O)Nc1cccc(C)c1: C#C[CH-]C(=O)Nc1cccc(C)c1, 215.2
C#CCC(=O)Nc1cccc(C([CH2])=O)c1: C#CCC(=O)Nc1cccc(C([CH2-])=O)c1, 215.8
C#C[CH]C(=O)Nc1cccc(C#C)c1: C#C[CH-]C(=O)Nc1cccc(C#C)c1, 227.5
C#C[CH]C(=O)Nc1cccc(C(C)=O)c1: C#C[CH-]C(=O)Nc1cccc(C(C)=O)c1, 237.4
C#C[CH]C(=O)Nc1cccc(C(F)(F)F)c1: C#C[CH-]C(=O)Nc1cccc(C(F)(F)F)c1, 240.1
C#CCC(=O)[N]c1cccc(C)c1: C#CCC(=O)[N-]c1cccc(C)c1, 270.6
C#CCC(=O)[N]c1cccc(-c2ccccc2)c1: C#CCC(=O)[N-]c1cccc(-c2ccccc2)c1, 287.3
C#CCC(=O)[N]c1cccc(C#C)c1: C#CCC(=O)[N-]c1cccc(C#C)c1, 292.9
C#CCC(=O)[N]c1cccc(C(C)=O)c1: C#CCC(=O)[N-]c1cccc(C(C)=O)c1, 303.1
C#CCC(=O)[N]c1cccc(C(F)(F)F)c1: C#CCC(=O)[N-]c1cccc(C(F)(F)F)c1, 311.0
[C]#Cc1cccc(NC(=O)CC#C)c1: [C-]#Cc1cccc(NC(=O)CC#C)c1, 321.0
[C]#CCC(=O)Nc1cccc(C)c1: [C-]#CCC(=O)Nc1cccc(C)c1, 354.0
[C]#CCC(=O)Nc1cccc(-c2ccccc2)c1: [C-]#CCC(=O)Nc1cccc(-c2ccccc2)c1, 359.7
[C]#CCC(=O)Nc1cccc(C#C)c1: [C-]#CCC(=O)Nc1cccc(C#C)c1, 362.5
[C]#CCC(=O)Nc1cccc(C(C)=O)c1: [C-]#CCC(=O)Nc1cccc(C(C)=O)c1, 371.4
[C]#CCC(=O)Nc1cccc(C(F)(F)F)c1: [C-]#CCC(=O)Nc1cccc(C(F)(F)F)c1, 373.2